# Reaction enthalpies from bond strengths (computed, isolated molecules, 298.15 K, bond dissociation enthalpies in kcal/mol, ±0.5 kcal/mol)

O=Cc1ncccc1S + hydrogen sulfide (S) → Sc1cccnc1S + formaldehyde (C=O)
Broken: C-C in O=Cc1ncccc1S 94.7, S-H in hydrogen sulfide (S) 90.9
Formed: C-S in Sc1cccnc1S 85.3, C-H in formaldehyde (C=O) 88.1
ΔH = 185.6 - 173.4 = 12.2 kcal/mol